## Computed bonds broken and formed (gas phase, 298.15 K, bond dissociation enthalpies in kJ/mol, from a machine-learned potential, ±3 kJ/mol)

Cc1ccc2cccc(C(N)=O)c2c1 + ammonia, N -> Cc1ccc2cccc(N)c2c1 + formamide, NC=O
Broken: C-C in Cc1ccc2cccc(C(N)=O)c2c1 415.2, N-H in ammonia, N 448.6
Formed: C-N in Cc1ccc2cccc(N)c2c1 434.2, C-H in formamide, NC=O 392.6
ΔH = 863.8 - 826.8 = 37.0 kJ/mol

CC(C)(C)C1CC(O)CCC1C(=O)O + hydrogen chloride, Cl -> CC(C)(C)C1CC(O)C(Cl)CC1C(=O)O + hydrogen, [H][H]
Broken: C-H in CC(C)(C)C1CC(O)CCC1C(=O)O 418.0, Cl-H in hydrogen chloride, Cl 431.1
Formed: C-Cl in CC(C)(C)C1CC(O)C(Cl)CC1C(=O)O 366.1, H-H in hydrogen, [H][H] 435.4
ΔH = 849.1 - 801.5 = 47.6 kJ/mol